Bond strengths (computed, isolated molecules, 298.15 K, some bonds left out, ±1.9 kJ/mol)

**OCCCCBr**

bond	radicals formed	bond dissociation enthalpy (kJ/mol)
C-Br	[CH2]CCCO + bromine atom, [Br]	301
C-C	[CH2]O + [CH2]CCBr	364
C-C	[CH2]CO + [CH2]CBr	368
C-C	[CH2]CCO + [CH2]Br	378
C-O	hydroxyl radical, [OH] + [CH2]CCCBr	395
C-H	O[CH]CCCBr + hydrogen atom, [H]	396
C-H	OCC[CH]CBr + hydrogen atom, [H]	399
C-H	OCCC[CH]Br + hydrogen atom, [H]	413
C-H	OC[CH]CCBr + hydrogen atom, [H]	417
O-H	[O]CCCCBr + hydrogen atom, [H]	440

**C=CC(=O)CCC#N**

bond	radicals formed	bond dissociation enthalpy (kJ/mol)
C-C	[CH2]C(=O)C=C + [CH2]C#N	327
C-C	C=C[C]=O + [CH2]CC#N	356
C-H	C=CC(=O)C[CH]C#N + hydrogen atom, [H]	391
C-H	C=CC(=O)[CH]CC#N + hydrogen atom, [H]	395
C-C	vinyl radical, [CH]=C + N#CCC[C]=O	405
C-H	C=[C]C(=O)CCC#N + hydrogen atom, [H]	455
C-H	[CH]=CC(=O)CCC#N + hydrogen atom, [H]	463
C-C	[CH2]CC(=O)C=C + [C]#N	507

**CC#CC(O)COC**

bond	radicals formed	bond dissociation enthalpy (kJ/mol)
C-C	CC#C[CH]O + [CH2]OC	304
C-H	CC#C[C](O)COC + hydrogen atom, [H]	351
C-O	CC#C[CH]COC + hydroxyl radical, [OH]	351
C-O	CC#CC(O)C[O] + methyl radical, [CH3]	352
C-O	[CH2]C(O)C#CC + methoxy radical, C[O]	367
C-H	[CH2]C#CC(O)COC + hydrogen atom, [H]	382
C-H	[CH2]OCC(O)C#CC + hydrogen atom, [H]	405
C-H	CC#CC(O)[CH]OC + hydrogen atom, [H]	405
O-H	CC#CC([O])COC + hydrogen atom, [H]	450
C-C	[C]#CC + COC[CH]O	494
C-C	methyl radical, [CH3] + [C]#CC(O)COC	527

**C=CCC(O)C(O)C=O**

bond	radicals formed	bond dissociation enthalpy (kJ/mol)
C-C	C=CC[CH]O + O=C[CH]O	286
C-C	allyl radical, [CH2]C=C + O=CC(O)[CH]O	302
C-H	C=CCC(O)[C](O)C=O + hydrogen atom, [H]	334
C-C	C=CCC(O)[CH]O + formyl radical, [CH]=O	337
C-H	C=C[CH]C(O)C(O)C=O + hydrogen atom, [H]	370
C-O	C=CCC(O)[CH]C=O + hydroxyl radical, [OH]	373
C-H	C=CCC(O)C(O)[C]=O + hydrogen atom, [H]	386
C-H	C=CC[C](O)C(O)C=O + hydrogen atom, [H]	394
C-O	C=CC[CH]C(O)C=O + hydroxyl radical, [OH]	410
C-C	vinyl radical, [CH]=C + [CH2]C(O)C(O)C=O	424
C-H	C=[C]CC(O)C(O)C=O + hydrogen atom, [H]	451
O-H	C=CCC([O])C(O)C=O + hydrogen atom, [H]	451
O-H	C=CCC(O)C([O])C=O + hydrogen atom, [H]	458
C-H	[CH]=CCC(O)C(O)C=O + hydrogen atom, [H]	467

**CC1CC(N)CO1**

bond	radicals formed	bond dissociation enthalpy (kJ/mol)
C-N	CC1C[CH]CO1 + amino radical, [NH2]	354
C-C	methyl radical, [CH3] + NC1C[CH]OC1	359
C-H	CC1C[C](N)CO1 + hydrogen atom, [H]	385
C-H	C[C]1CC(N)CO1 + hydrogen atom, [H]	387
C-H	CC1CC(N)[CH]O1 + hydrogen atom, [H]	390
C-H	CC1[CH]C(N)CO1 + hydrogen atom, [H]	415
N-H	CC1CC([NH])CO1 + hydrogen atom, [H]	417
C-H	[CH2]C1CC(N)CO1 + hydrogen atom, [H]	430

**CNC1(S)CC1CO**

bond	radicals formed	bond dissociation enthalpy (kJ/mol)
C-S	CN[C]1CC1CO + sulfanyl radical, [SH]	323
C-N	methyl radical, [CH3] + [NH]C1(S)CC1CO	326
S-H	CNC1([S])CC1CO + hydrogen atom, [H]	346
C-N	C[NH] + OCC1C[C]1S	372
C-H	CNC1(S)CC1[CH]O + hydrogen atom, [H]	381
N-H	C[N]C1(S)CC1CO + hydrogen atom, [H]	388
C-O	[CH2]C1CC1(S)NC + hydroxyl radical, [OH]	390
C-H	[CH2]NC1(S)CC1CO + hydrogen atom, [H]	397
C-C	CNC1(S)[CH]C1 + [CH2]O	410
O-H	CNC1(S)CC1C[O] + hydrogen atom, [H]	443
C-H	CNC1(S)C[C]1CO + hydrogen atom, [H]	449
C-H	CNC1(S)[CH]C1CO + hydrogen atom, [H]	458

**C#Cn1ccc(N)c1**

bond	radicals formed	bond dissociation enthalpy (kJ/mol)
N-H	C#Cn1ccc([NH])c1 + hydrogen atom, [H]	361
C-N	[C]#C + NC1=C[N]C=C1	417
C-N	C#Cn1c[c]cc1 + amino radical, [NH2]	446
C-H	C#Cn1[c]c(N)cc1 + hydrogen atom, [H]	483
C-H	[C]#Cn1ccc(N)c1 + hydrogen atom, [H]	500
C-H	C#Cn1c[c]c(N)c1 + hydrogen atom, [H]	502
C-H	C#Cn1[c]cc(N)c1 + hydrogen atom, [H]	506

**C=CC(O)=CC(C)=O**

bond	radicals formed	bond dissociation enthalpy (kJ/mol)
C-C	C=CC(O)=C[C]=O + methyl radical, [CH3]	373
C-H	[CH2]C(=O)C=C(O)C=C + hydrogen atom, [H]	401
O-H	C=CC([O])=CC(C)=O + hydrogen atom, [H]	404
C-H	C=[C]C(O)=CC(C)=O + hydrogen atom, [H]	446
C-C	[CH]=C(O)C=C + acetyl radical, C[C]=O	458
C-O	C=C[C]=CC(C)=O + hydroxyl radical, [OH]	466
C-H	[CH]=CC(O)=CC(C)=O + hydrogen atom, [H]	471
C-H	C=CC(O)=[C]C(C)=O + hydrogen atom, [H]	486